Tautomers (calculated, gas phase, 298.15 K, ±2 kJ/mol)

tautomer A: tautomer B; ΔH (A to B) (kJ/mol); ΔG (A to B) (kJ/mol)
C=CC(CC(C=C)[N+](=O)[O-])C(C)C: C=CC(CC(C=C)C(C)C)=[N+]([O-])O; 31; 33